**Enthalpies of isomers of C8H11NO3 (calculated, gas phase, 298.15 K, ±0.5 kcal/mol)**

isomer	ΔH relative to the lowest isomer listed (kcal/mol)
CC(=O)C[C@@H]1C(=O)NC(=O)[C@H]1C	0.0
CC(=O)NC1=CCC[C@@H]1C(=O)O	10.9
C=CN1C[C@@H](OC(C)=O)CC1=O	20.7
N#CC[C@@H](CC=O)CCC(=O)O	23.4
NC(=O)[C@@H]1C[C@@H](C2CC2)C(=O)O1	26.3
C=CCC(=O)CCC(=O)C(N)=O	31.9
C=CCCC(=O)C(=O)CC(N)=O	36.2
C=C/C=C(/CO)C(=O)NC(C)=O	37.1
CC(=O)CCC(=C=O)NC(C)=O	42.5
C=C[C@@H](CCO)OC(=O)CC#N	47.3
C#CCCOC(=O)CNC(C)=O	52.7
OCCC/C(=N/O)c1ccco1	79.4